# Calculated electron affinities of radicals (gas phase, 298.15 K, from a machine-learned potential, ±1.8 kJ/mol)

radical: anion | electron affinity (kJ/mol)
- [CH2]C(=O)C(F)F: [CH2-]C(=O)C(F)F | 228
- CSC(C)C[NH]: CSC(C)C[NH-] | 95
- [CH2]C(=O)NC=[O+][O-]: [CH2-]C(=O)NC=[O+][O-] | 281
- CC(=O)[N]C=[O+][O-]: CC(=O)[N-]C=[O+][O-] | 266
- [C]#CCC#CCCO: [C-]#CCC#CCCO | 317
- C#CCC#CCC[O]: C#CCC#CCC[O-] | 201